Calculated deprotonation enthalpies of Sc1ccc2cccc(Br)c2c1 (gas phase, 298.15 K, from a machine-learned potential, ±0.5 kcal/mol):

ion formed	atom	deprotonation enthalpy (kcal/mol)
[S-]c1ccc2cccc(Br)c2c1	S	332.7